Vibrations, computed (gas phase, harmonic)

C#C[C@@]1(C(=O)NC)[C@@H](C(=O)O)[C@@H](C)[C@]1(C=O)/C=N\O[C@@H](O)Cl, C13H15ClN2O6

Harmonic vibrations (cm^-1): 22, 33, 41, 45, 61, 64, 71, 86, 99, 116, 128, 135, 145, 160, 177, 201, 208, 218, 238, 257, 278, 286, 300, 312, 342, 369, 381, 412, 428, 460, 469, 489, 512, 518, 531, 544, 609, 644, 652, 662, 673, 688, 704, 755, 784, 803, 823, 848, 880, 920, 931, 935, 939, 1007, 1016, 1026, 1092, 1109, 1119, 1144, 1156, 1157, 1164, 1169, 1192, 1196, 1228, 1248, 1279, 1285, 1301, 1308, 1321, 1353, 1377, 1416, 1423, 1423, 1431, 1455, 1493, 1498, 1511, 1512, 1576, 1674, 1732, 1762, 1801, 2162, 3041, 3045, 3051, 3095, 3119, 3130, 3143, 3152, 3164, 3173, 3188, 3452, 3633, 3757, 3792
Zero-point energy: 173.6 kcal/mol
Entropy at 298.15 K (vibrations below 60 cm^-1 counted as 60): 680.3 J/(mol K)
Rotational constants (GHz): 0.420, 0.214, 0.191

N#Cc1oc(F)cc1CN, C6H5FN2O

Harmonic vibrations (cm^-1): 46, 122, 131, 145, 219, 279, 320, 404, 426, 488, 552, 592, 611, 666, 708, 783, 804, 886, 890, 1022, 1075, 1111, 1160, 1209, 1271, 1340, 1379, 1394, 1452, 1496, 1614, 1668, 1678, 2279, 3062, 3110, 3279, 3505, 3592
Zero-point energy: 66.9 kcal/mol
Entropy at 298.15 K (vibrations below 60 cm^-1 counted as 60): 394.8 J/(mol K)
Rotational constants (GHz): 1.665, 1.143, 0.708

O=C(CCl)CBr, C3H4BrClO

Harmonic vibrations (cm^-1): 34, 72, 165, 225, 405, 456, 547, 656, 770, 830, 913, 941, 1119, 1166, 1234, 1276, 1304, 1460, 1465, 1771, 3100, 3119, 3179, 3200
Zero-point energy: 42.0 kcal/mol
Entropy at 298.15 K (vibrations below 60 cm^-1 counted as 60): 364.6 J/(mol K)
Rotational constants (GHz): 2.515, 1.108, 0.844

FC(F)Cc1ncns1, C4H4F2N2S

Harmonic vibrations (cm^-1): 32, 67, 110, 260, 302, 348, 471, 555, 561, 633, 656, 774, 793, 891, 895, 929, 1033, 1114, 1149, 1177, 1212, 1270, 1300, 1332, 1404, 1420, 1439, 1474, 1534, 3075, 3120, 3138, 3234
Zero-point energy: 53.9 kcal/mol
Entropy at 298.15 K (vibrations below 60 cm^-1 counted as 60): 378.5 J/(mol K)
Rotational constants (GHz): 3.479, 0.786, 0.738

CC(C)(C)c1ccc(N)nc1, C9H14N2

Harmonic vibrations (cm^-1): 50, 89, 198, 210, 250, 279, 301, 330, 335, 352, 358, 401, 413, 449, 469, 516, 549, 604, 656, 688, 779, 835, 849, 878, 944, 956, 956, 964, 982, 1036, 1045, 1056, 1092, 1151, 1166, 1240, 1247, 1294, 1314, 1339, 1360, 1399, 1400, 1429, 1431, 1487, 1490, 1495, 1510, 1513, 1524, 1539, 1619, 1637, 1663, 3027, 3028, 3032, 3102, 3104, 3108, 3110, 3114, 3117, 3162, 3185, 3207, 3576, 3692
Zero-point energy: 136.8 kcal/mol
Entropy at 298.15 K (vibrations below 60 cm^-1 counted as 60): 420.9 J/(mol K)
Rotational constants (GHz): 2.592, 0.662, 0.595

CN(/C=C/C(F)(F)F)Cc1ccco1, C9H10F3NO

Harmonic vibrations (cm^-1): 22, 28, 43, 80, 111, 134, 177, 210, 270, 282, 298, 363, 394, 448, 471, 522, 587, 590, 610, 641, 696, 750, 761, 792, 825, 871, 882, 899, 911, 933, 974, 985, 1031, 1094, 1105, 1142, 1150, 1153, 1180, 1214, 1246, 1258, 1288, 1299, 1342, 1376, 1401, 1420, 1437, 1463, 1478, 1496, 1523, 1547, 1640, 1719, 3004, 3059, 3093, 3112, 3136, 3197, 3228, 3256, 3269, 3294
Zero-point energy: 114.7 kcal/mol
Entropy at 298.15 K (vibrations below 60 cm^-1 counted as 60): 482.2 J/(mol K)
Rotational constants (GHz): 1.320, 0.334, 0.298